Computed forces (±0.9 kJ/mol/Å), one bond to hydrogen stretched or pressed. Atoms in the order of the SMILES, hydrogens last

molecule                                    bond     relaxed length (Å)  length (Å)  force on H, away from its neighbour (kJ/mol/Å)  energy above the relaxed shape (kJ/mol)
C=C[C@@H](O/C=C/CC)B(O)O                    C8–H22   1.089               1.003       353.3                                           14.0
CCC/C=C\CP(=O)(O)O                          C3–H16   1.093               1.312       -365.4                                          49.1
NCCNC(=O)CO[N+](=O)[O-]                     C2–H14   1.090               1.002       358.2                                           14.4
C(=C\[C@@H]1CO1)/C=N/Oc1ccccc1              C3–H17   1.084               0.954       625.4                                           35.5
N#Cc1ccc([C@@H]2C[C@@H]2/C=C\[C@H]2CO2)cc1  C10–H23  1.084               1.193       -263.6                                          15.9
CS/C=C\[C@@H]1C[C@H]1c1cccs1                C6–H20   1.080               1.404       -452.7                                          98.9
OCc1ccc(C(F)(F)F)cc1                        C11–H18  1.081               1.296       -407.2                                          53.5